Calculated geometry (isolated molecules, Å, at the energy minimum):

**CC(C)[C@@H]1NC[C@@H]2Cc3cncnc3[C@@H]2[C@@]1(S)CN, C14H22N4S**

41
CC(C)[C@@H]1NC[C@@H]2Cc3cncnc3[C@@H]2[C@@]1(S)CN C14H22N4S
H 1.802 -1.761 0.878
H -2.850 0.698 -0.311
N -1.763 -0.959 0.250
C -0.582 -1.057 2.412
C -0.794 -0.278 1.095
H -1.535 0.460 3.654
C -1.183 0.568 -1.654
C 1.464 0.948 1.208
H -0.485 -1.335 -2.488
H -1.261 -0.287 -3.677
C 1.605 0.312 -4.098
C -0.614 -0.295 -2.800
H -0.424 -3.049 3.217
N 2.226 1.819 -1.882
H 2.233 1.353 0.552
N 2.756 0.998 -4.069
H 0.008 -2.970 1.510
H -2.625 -0.777 3.027
H 0.408 -0.808 2.805
C 0.721 0.350 -3.038
N 0.783 2.059 1.869
H -1.259 0.678 1.365
C 0.053 1.048 -0.854
C -0.668 -2.576 2.266
H -1.534 -1.158 4.363
H -1.682 -2.866 1.996
C 0.488 0.140 0.333
C 2.999 1.707 -2.970
H 1.407 -0.262 -4.996
H -0.126 2.024 -0.399
C -2.263 -0.084 -0.799
C -1.626 -0.603 3.429
C 1.092 1.128 -1.941
H 0.376 1.770 2.748
H -2.950 -0.650 -1.431
H -1.608 1.461 -2.121
H 3.927 2.263 -2.954
H 1.961 0.272 1.910
S 1.410 -1.308 -0.319
H -1.325 -1.779 -0.157
H 1.437 2.801 2.073

Rotational constants (GHz): 0.680, 0.262, 0.239

**CC(C)[C@@H]1NC[C@@H]2Cc3cncnc3[C@H]2[C@@]1(S)CN, C14H22N4S**

41
CC(C)[C@@H]1NC[C@@H]2Cc3cncnc3[C@H]2[C@@]1(S)CN C14H22N4S
H -1.829 0.464 2.578
C 1.380 0.413 -0.896
H -2.826 2.240 1.051
N 0.103 2.114 0.375
N 0.813 -1.902 1.211
H -1.082 -1.486 1.970
H -0.672 2.434 -0.191
C -0.412 1.782 3.492
C 1.277 1.876 -0.477
H 3.177 -0.020 -2.108
H -2.913 2.630 2.762
H -1.132 -2.364 0.452
H 1.189 2.515 -1.358
H 0.215 0.967 3.855
H -2.607 -1.125 -0.972
H -1.684 3.392 1.753
H 0.237 2.611 3.205
H 2.178 2.184 0.058
C -0.160 -3.338 -2.922
H 0.907 -2.509 2.013
H 1.177 -2.419 0.421
H 1.889 0.818 -2.976
H 0.599 0.545 1.601
C 0.201 -1.361 -1.923
H -0.589 0.564 -1.707
H -0.801 -4.197 -3.068
H -1.048 2.116 4.312
C -1.249 1.346 2.293
S -2.604 -0.113 -0.091
N -0.617 -2.395 -2.083
C -0.602 -1.581 0.996
C -0.310 0.941 1.140
H 2.718 -2.274 -3.973
N 0.988 -3.338 -3.592
C 1.785 -2.270 -3.423
H 1.855 -0.158 -0.098
C -0.805 -0.249 0.254
C -2.227 2.464 1.932
C 1.428 -1.237 -2.582
C -0.040 -0.146 -1.074
C 2.096 0.062 -2.211

Rotational constants (GHz): 0.683, 0.251, 0.224